Vibrations, calculated (gas phase, harmonic)

CC(=O)[C@@H]1C[C@@H](Cl)[C@@H](C(N)=O)C1, C8H12ClNO2

Frequencies (harmonic, cm-1): 35, 44, 47, 118, 134, 148, 173, 231, 284, 295, 332, 366, 439, 448, 487, 561, 574, 598, 628, 707, 754, 770, 819, 840, 913, 941, 958, 984, 1000, 1038, 1048, 1093, 1124, 1133, 1177, 1195, 1207, 1262, 1269, 1303, 1306, 1313, 1335, 1357, 1376, 1402, 1440, 1472, 1483, 1485, 1488, 1638, 1763, 1771, 3041, 3053, 3083, 3085, 3097, 3104, 3111, 3136, 3148, 3163, 3583, 3712
Zero-point energy: 516.9 kJ/mol
Entropy at 298.15 K (vibrations below 60 cm^-1 counted as 60): 465.5 J/(mol K)
Rotational constants (GHz): 1.341, 0.559, 0.438

CC(=O)[C@@H]1C[C@@H](Cl)CS1, C6H9ClOS

Frequencies (harmonic, cm-1): 59, 79, 107, 118, 183, 247, 279, 321, 387, 436, 502, 544, 636, 713, 750, 784, 844, 898, 934, 964, 1005, 1036, 1043, 1127, 1137, 1179, 1203, 1225, 1254, 1295, 1340, 1351, 1372, 1399, 1472, 1476, 1487, 1498, 1772, 3044, 3066, 3078, 3084, 3115, 3123, 3137, 3149, 3167
Zero-point energy: 373.4 kJ/mol
Entropy at 298.15 K (vibrations below 60 cm^-1 counted as 60): 412.4 J/(mol K)
Rotational constants (GHz): 2.120, 0.762, 0.618